# Proton affinities of CS(=O)(=O)CC(=O)Nc1cccc(C(=O)O)c1, calculated (isolated molecules, 298.15 K, ±0.03 eV)

ion formed,atom,proton affinity (eV)
CS(=O)(=O)CC(=[OH+])Nc1cccc(C(=O)O)c1,O,8.977
CS(=O)(=O)CC(=O)Nc1cccc(C(O)=[OH+])c1,O,8.929